**Bond strengths, calculated (isolated molecules, 298.15 K, some bonds left out, from a machine-learned potential, ±0.5 kcal/mol)**

**Fc1n[nH]nc1F**

bond	radicals formed	bond dissociation enthalpy (kcal/mol)
N-H	FC1=N[N]N=C1F + [H]	104.3
C-F	[F] + Fc1[c]n[nH]n1	128.2

**NC(=O)COC(=O)CO**

bond	radicals formed	bond dissociation enthalpy (kcal/mol)
C-H	NC(=O)COC(=O)[CH]O + [H]	84.4
C-C	N[C]=O + [CH2]OC(=O)CO	85.8
C-O	[CH2]C(N)=O + [O]C(=O)CO	87.5
C-O	[CH2]C(=O)OCC(N)=O + [OH]	90.5
C-C	NC(=O)CO[C]=O + [CH2]O	91.0
C-H	NC(=O)[CH]OC(=O)CO + [H]	93.6
C-O	NC(=O)C[O] + O=[C]CO	99.0
C-N	[NH2] + O=[C]COC(=O)CO	100.1
O-H	NC(=O)COC(=O)C[O] + [H]	108.7
N-H	[NH]C(=O)COC(=O)CO + [H]	113.5

**CNC(=O)CC(C)(C)C**

bond	radicals formed	bond dissociation enthalpy (kcal/mol)
C-C	[CH2]C(=O)NC + C[C](C)C	83.2
C-C	CNC(=O)C[C](C)C + [CH3]	86.9
C-C	CN[C]=O + [CH2]C(C)(C)C	87.9
C-H	[CH2]NC(=O)CC(C)(C)C + [H]	93.5
C-N	[CH3] + CC(C)(C)CC([NH])=O	94.7
C-H	CNC(=O)[CH]C(C)(C)C + [H]	95.2
C-N	C[NH] + CC(C)(C)C[C]=O	95.7
C-H	[CH2]C(C)(C)CC(=O)NC + [H]	102.5
N-H	C[N]C(=O)CC(C)(C)C + [H]	107.4

**CNc1ccccc1O**

bond	radicals formed	bond dissociation enthalpy (kcal/mol)
C-N	[CH3] + [NH]c1ccccc1O	64.3
O-H	CNc1ccccc1[O] + [H]	75.4
N-H	C[N]c1ccccc1O + [H]	80.4
C-N	C[NH] + Oc1[c]cccc1	100.7
C-O	CNc1[c]cccc1 + [OH]	111.1
C-H	CNc1ccc[c]c1O + [H]	112.4
C-H	CNc1cc[c]cc1O + [H]	112.8
C-H	CNc1[c]cccc1O + [H]	112.8
C-H	CNc1c[c]ccc1O + [H]	113.3

**CC(=O)ON=CC1CC1**

bond	radicals formed	bond dissociation enthalpy (kcal/mol)
N-O	CC([O])=O + [N]=CC1CC1	50.9
C-O	C[C]=O + [O]N=CC1CC1	73.9
C-C	[CH3] + O=[C]ON=CC1CC1	91.8
C-H	CC(=O)ON=C[C]1CC1 + [H]	97.6
C-H	[CH2]C(=O)ON=CC1CC1 + [H]	98.7
C-C	[CH]=NOC(C)=O + [CH]1CC1	107.6
C-H	CC(=O)ON=CC1[CH]C1 + [H]	109.5

**CC(=O)ON=CCC#N**

bond	radicals formed	bond dissociation enthalpy (kcal/mol)
N-O	CC([O])=O + [N]=CCC#N	51.2
C-O	C[C]=O + N#CCC=N[O]	73.3
C-H	CC(=O)ON=C[CH]C#N + [H]	83.0
C-C	[CH]=NOC(C)=O + [CH2]C#N	87.5
C-C	[CH3] + N#CCC=NO[C]=O	93.5
C-H	[CH2]C(=O)ON=CCC#N + [H]	98.9
C-C	[CH2]C=NOC(C)=O + [C]#N	104.2
C-H	CC(=O)ON=[C]CC#N + [H]	106.2

**C=CCC#CCC(=O)O**

bond	radicals formed	bond dissociation enthalpy (kcal/mol)
C-H	C=C[CH]C#CCC(=O)O + [H]	78.9
C-C	[CH2]C#CCC=C + O=[C]O	79.8
C-H	C=CCC#C[CH]C(=O)O + [H]	84.5
C-C	[CH]=C + [CH2]C#CCC(=O)O	90.2
C-O	C=CCC#CC[C]=O + [OH]	109.1
C-H	C=[C]CC#CCC(=O)O + [H]	109.1
O-H	C=CCC#CCC([O])=O + [H]	109.6
C-C	[CH2]C=C + [C]#CCC(=O)O	111.4
C-H	[CH]=CCC#CCC(=O)O + [H]	112.8
C-C	[C]#CCC=C + [CH2]C(=O)O	119.2

**O=C(O)CC(F)(F)F**

bond	radicals formed	bond dissociation enthalpy (kcal/mol)
C-C	O=[C]O + [CH2]C(F)(F)F	91.4
C-C	[CH2]C(=O)O + F[C](F)F	93.0
C-H	O=C(O)[CH]C(F)(F)F + [H]	100.3
C-O	O=[C]CC(F)(F)F + [OH]	109.1
O-H	[O]C(=O)CC(F)(F)F + [H]	111.3
C-F	O=C(O)C[C](F)F + [F]	126.6